**Geometry, calculated (isolated molecules, Å, at the energy minimum)**

22
C9H9NO3
C -1.7820 0.8041 -0.5440
C 2.0203 -1.7548 -0.0125
H -2.7373 1.0237 -1.0078
O -1.9495 3.2787 -1.9904
C 2.4490 -1.3574 1.2491
H -2.2964 -0.7174 0.8248
C -0.1902 -0.8849 0.4523
H 2.7039 -2.2491 -0.6879
C 0.7077 -1.5182 -0.4063
H -0.4377 0.0108 2.3848
C 0.2487 -0.4889 1.7150
O -1.2971 1.8974 0.2530
H 0.3765 -1.8288 -1.3893
H -1.8899 -1.2893 -0.7835
O -0.0491 2.7142 -2.8880
H 1.8882 -0.4139 3.0937
H 3.4676 -1.5411 1.5588
C 1.5604 -0.7245 2.1119
N -0.9133 2.6438 -2.0270
H 0.3745 1.3400 -0.9524
C -0.6613 1.6453 -0.9539
C -1.5931 -0.5896 -0.0003

Structure: O=[N+]([O-])[C@H]1O[C@@H]1Cc1ccccc1

25
C9H16
C -1.2291 0.4357 -0.0328
H -0.7578 2.5883 0.5087
H -0.8558 -1.2509 1.4119
C 0.7925 -1.1363 0.0253
H 1.2781 -1.9079 0.6252
H -1.8187 0.9446 -2.0377
H 1.6219 1.9086 2.6389
H -2.1820 0.5749 0.4818
H 1.6725 0.1762 2.9580
H -0.6422 0.9709 2.3917
H 0.5155 0.1814 -2.3003
C -1.4831 0.0645 -1.4834
H -0.4936 -2.4441 -1.1211
C -0.2687 -0.5678 -2.1561
H 1.5638 -0.3984 -0.2086
H 2.2557 0.8110 1.4206
C 0.2888 -1.6996 -1.2994
H 1.1011 -2.2075 -1.8212
H 0.5375 1.7083 -0.3265
C -0.3308 -0.4885 0.8335
C -0.3045 1.6093 0.3610
H -0.5441 -0.9296 -3.1476
H -2.3040 -0.6579 -1.5172
C 0.0975 0.7895 1.6088
C 1.4896 0.9253 2.1865

Structure: C[C@H]1C[C@H]2CCCC[C@H]21

25
C9H16
H -0.8893 1.5583 -0.8599
H 1.8634 1.7955 -0.6140
H 0.4165 -2.7041 -0.9338
C 1.7070 1.5351 0.4371
H 1.8694 -0.2747 1.6356
C 0.7063 -0.5974 -0.1396
H -2.0827 -2.1831 -2.0153
H 0.2794 3.1311 0.6784
C -1.8260 -1.2163 -1.5817
H 2.4778 2.0597 1.0041
C -0.8650 1.3423 0.2118
H -0.5772 -0.3022 1.5261
H -1.0980 -0.7419 -2.2397
H 0.2338 1.9355 1.9573
H -2.0384 -1.8687 0.4514
C -1.2854 -1.3894 -0.1742
H 0.7477 -0.2730 -1.1845
H 0.3112 -2.5260 0.8351
H 2.8489 -0.2911 0.1685
C 0.3269 2.0585 0.8741
H -1.8017 1.7016 0.6426
C 1.8844 0.0122 0.5802
C -0.6232 -0.1300 0.4439
C 0.1387 -2.0329 -0.1218
H -2.7248 -0.5990 -1.5815

Structure: C[C@H]1C[C@@H]2CCCC[C@H]21

25
C9H16
H -1.2619 0.1785 -1.5008
C 0.3009 -1.1292 -0.8331
C 1.1562 1.2603 0.7382
H 1.8669 2.0862 0.6735
H 0.3787 1.9503 -1.1575
C -1.5875 0.0847 0.6239
H 2.3545 -0.2255 -1.2195
H -0.9703 -2.8353 -1.2094
H 0.6461 -2.9813 -1.8969
H -0.4921 2.4108 1.5287
H 0.5719 1.7445 2.7578
C 0.5453 1.0053 -0.6394
H -0.5393 -1.9138 -2.6511
H 1.7307 0.3831 1.0506
C -0.8290 0.3218 1.9267
C 1.2917 -0.0982 -1.4245
H -2.3061 0.8996 0.4943
H -2.1708 -0.8384 0.6781
C -0.6736 0.0470 -0.5882
H -0.2284 -0.5574 2.1781
C 0.0957 1.5282 1.8004
C -0.1651 -2.2810 -1.6941
H 1.1412 -0.0005 -2.5005
H 0.6819 -1.5016 0.1204
H -1.5376 0.4620 2.7441

Structure: C[C@H]1C[C@@H]2CCCC[C@@H]21

27
C11H11NO4
H 1.6439 1.1863 -0.7524
H -5.3418 3.1244 1.9805
O -3.9611 2.0067 1.0302
H 4.8775 -1.6214 -1.0368
N 3.4806 -3.7582 -0.3119
H -2.8282 -0.1412 0.5228
C 2.9708 -2.3862 -0.4465
C 1.6337 -2.1472 -0.1741
H -4.3507 4.0340 0.8054
C 3.8445 -1.3865 -0.8378
C 2.0068 0.1707 -0.6822
C -2.7393 1.9899 0.4790
C -0.2947 -0.6177 -0.0340
O 2.6961 -4.6220 0.0520
H -3.0220 0.5924 -1.0550
H 4.0023 0.7109 -1.2376
O -2.0031 2.9421 0.4549
H -0.5080 1.2592 -0.9638
H -0.8078 -1.4102 0.5012
C -4.3458 3.2727 1.5809
C 3.3425 -0.0942 -0.9493
H -3.6550 3.5678 2.3656
H 0.9994 -2.9669 0.1276
O 4.6586 -3.9521 -0.5727
C -0.9873 0.4593 -0.4140
C 1.1295 -0.8530 -0.3033
C -2.4413 0.6403 -0.1287

Structure: COC(=O)C/C=C/c1cccc([N+](=O)[O-])c1

20
C5H8N2O4S
N -0.7433 1.7550 -1.8074
O -1.3810 -0.8257 1.1589
H -0.7324 -1.5233 1.0176
H 2.3181 -0.2957 2.5284
H -0.7533 -1.5444 -1.3996
C -1.3314 -0.6298 -1.2774
O 3.1879 -0.1408 -0.1893
O 1.1954 1.9946 -0.8540
C 0.7975 0.7340 -0.6593
N 0.1525 2.6087 -1.6055
C -0.4134 0.5374 -1.2392
C -2.1760 -0.7281 -0.0076
H -2.7819 0.1682 0.1119
H -2.8485 -1.5846 -0.0962
S 1.8527 -0.3274 0.2699
H 0.6478 0.2713 2.1841
H 2.0598 1.3518 1.8846
H -1.9882 -0.5242 -2.1401
O 1.2441 -1.6258 0.2278
C 1.6937 0.3287 1.8925

Structure: CS(=O)(=O)c1onnc1CCO